# Calculated enthalpies of isomers (isolated molecules, 298.15 K)

## C12H19BN2O4 (±0.3 kcal/mol)

isomer: enthalpy above the lowest of these (kcal/mol)
CC[C@]1(/C=N/c2cocn2)CCC[C@]1(OC)B(O)O: 0.0
CC[C@]1(/C=N\c2cocn2)CCC[C@@]1(OC)B(O)O: 9.3
CC[C@]1(/C=N\c2cocn2)CCC[C@]1(OC)B(O)O: 13.9

## C8H16FN3O4 (±0.7 kcal/mol)

CN(C)[C@H](F)O[C@]1(CN)COC[C@@H]1[N+](=O)[O-]: 0.0
CO[C@H]1C[C@@H](NN)C[C@@H](CO)[C@]1(F)[N+](=O)[O-]: 11.9

## C13H17BN4O4 (±0.3 kcal/mol)

C#CN1C[C@H](C)[C@@H]1/C(C[C@H](O)c1cnccn1)=N\OB(O)O: 0.0
C#CN1C[C@H](C)[C@H]1/C(C[C@@H](O)c1cnccn1)=N\OB(O)O: 0.3
C#CN1C[C@H](C)[C@H]1/C(C[C@@H](O)c1cnccn1)=N/OB(O)O: 0.7
C#CN1C[C@H](C)[C@H]1/C(C[C@H](O)c1cnccn1)=N/OB(O)O: 1.9

## C8H8ClNO2 (±0.5 kcal/mol)

COC(=O)c1cc(N)ccc1Cl: 0.0
COc1ccnc(Cl)c1C(C)=O: 19.3
O=[N+]([O-])C[C@H](Cl)c1ccccc1: 63.9

## C5H7NO4 (±0.2 kcal/mol)

O=C(O)/C=N/CCC(=O)O: 0.0
O=C(O)/C=N\CCC(=O)O: 3.6

## C10H12BNO4 (±0.3 kcal/mol)

O=C(CB(O)O)O/N=C/Cc1ccccc1: 0.0
O=C(CB(O)O)O/N=C\Cc1ccccc1: 0.7

## C8H9BrO2S (±0.5 kcal/mol)

O=C(O)CC[C@H](Br)c1cccs1: 0.0
O=C(O)C[C@H](Br)Cc1cccs1: 0.3
CC(=O)O[C@H](CBr)c1cccs1: 9.0
COC(=O)C[C@H](Br)c1cccs1: 12.1
Cc1cc(Br)cc(S(C)(=O)=O)c1: 18.6
CS(=O)(=O)c1cccc(CBr)c1: 18.8
Cc1cc(Br)ccc1S(C)(=O)=O: 19.6
CS(=O)(=O)[C@H](Br)c1ccccc1: 21.5

## C11H20N2O4S2 (±0.3 kcal/mol)

C[C@H]1CN(C(=O)O)[C@@H](SCS(=O)(=O)C2CC2)N[C@@H]1C: 0.0
C[C@H]1CN(C(=O)O)[C@H](SCS(=O)(=O)C2CC2)N[C@H]1C: 1.6
C[C@H]1CN(C(=O)O)[C@H](SCS(=O)(=O)C2CC2)N[C@@H]1C: 3.0
C[C@H]1CN(C(=O)O)[C@@H](SCS(=O)(=O)C2CC2)N[C@H]1C: 3.1